Deprotonation enthalpies, computed (isolated molecules, 298.15 K, ±0.02 eV):

NCn1ncc(O)n1:

ion formed: atom, deprotonation enthalpy (eV)
NCn1ncc([O-])n1: O, 14.929

NCn1nccc1CO:

NCn1nccc1C[O-]: O, 15.502